Bond dissociation enthalpies, calculated (gas phase, 298.15 K, machine-learned potential, ±0.4 kcal/mol):

OCCC1C=C(c2cccs2)C1:

bond: radicals formed | bond dissociation enthalpy (kcal/mol)
C-O: hydroxyl radical, [OH] + [CH2]CC1C=C(c2cccs2)C1 | 94.0
C-C: [CH2]O + [CH2]C1C=C(c2cccs2)C1 | 86.0
C-C: [CH2]CO + [CH]1C=C(c2cccs2)C1 | 75.3
C-C: OCCC1C=[C]C1 + [c]1cccs1 | 125.7
O-H: [O]CCC1C=C(c2cccs2)C1 + hydrogen atom, [H] | 104.6
C-H: O[CH]CC1C=C(c2cccs2)C1 + hydrogen atom, [H] | 94.8
C-H: OC[CH]C1C=C(c2cccs2)C1 + hydrogen atom, [H] | 99.2
C-H: OCC[C]1C=C(c2cccs2)C1 + hydrogen atom, [H] | 83.1
C-H: OCCC1[C]=C(c2cccs2)C1 + hydrogen atom, [H] | 111.9
C-H: OCCC1C=C(c2[c]ccs2)C1 + hydrogen atom, [H] | 115.7
C-H: OCCC1C=C(c2c[c]cs2)C1 + hydrogen atom, [H] | 115.4
C-H: OCCC1C=C(c2cc[c]s2)C1 + hydrogen atom, [H] | 117.4
C-H: OCCC1[CH]C(c2cccs2)=C1 + hydrogen atom, [H] | 92.8

OCCC1C=CC1:

C-O: hydroxyl radical, [OH] + [CH2]CC1C=CC1 | 94.0
C-C: [CH2]O + [CH2]C1C=CC1 | 85.7
C-C: [CH2]CO + [CH]1C=CC1 | 80.7
O-H: [O]CCC1C=CC1 + hydrogen atom, [H] | 104.6
C-H: O[CH]CC1C=CC1 + hydrogen atom, [H] | 94.9
C-H: OC[CH]C1C=CC1 + hydrogen atom, [H] | 98.9
C-H: OCC[C]1C=CC1 + hydrogen atom, [H] | 89.2
C-H: OCCC1[C]=CC1 + hydrogen atom, [H] | 110.8
C-H: OCCC1C=[C]C1 + hydrogen atom, [H] | 111.1
C-H: OCCC1[CH]C=C1 + hydrogen atom, [H] | 91.0

SC1=CC(Br)C1:

C-S: sulfanyl radical, [SH] + BrC1C=[C]C1 | 90.8
C-Br: SC1=C[CH]C1 + bromine atom, [Br] | 62.1
S-H: [S]C1=CC(Br)C1 + hydrogen atom, [H] | 80.7
C-H: SC1=[C]C(Br)C1 + hydrogen atom, [H] | 115.1
C-H: SC1=C[C](Br)C1 + hydrogen atom, [H] | 91.5
C-H: SC1=CC(Br)[CH]1 + hydrogen atom, [H] | 92.2

SC1=CC(C2CO2)C1:

C-S: sulfanyl radical, [SH] + [C]1=CC(C2CO2)C1 | 90.3
C-C: SC1=C[CH]C1 + [CH]1CO1 | 86.7
S-H: [S]C1=CC(C2CO2)C1 + hydrogen atom, [H] | 79.7
C-H: SC1=[C]C(C2CO2)C1 + hydrogen atom, [H] | 113.2
C-H: SC1=C[C](C2CO2)C1 + hydrogen atom, [H] | 87.7
C-H: SC1=CC([C]2CO2)C1 + hydrogen atom, [H] | 102.3
C-H: SC1=CC(C2[CH]O2)C1 + hydrogen atom, [H] | 103.7
C-H: SC1=CC(C2CO2)[CH]1 + hydrogen atom, [H] | 92.3

SC1C=C(c2ccco2)C1:

C-S: sulfanyl radical, [SH] + [CH]1C=C(c2ccco2)C1 | 61.1
C-C: SC1C=[C]C1 + [c]1ccco1 | 129.9
S-H: [S]C1C=C(c2ccco2)C1 + hydrogen atom, [H] | 87.4
C-H: S[C]1C=C(c2ccco2)C1 + hydrogen atom, [H] | 82.2
C-H: SC1[C]=C(c2ccco2)C1 + hydrogen atom, [H] | 114.0
C-H: SC1C=C(c2[c]cco2)C1 + hydrogen atom, [H] | 120.2
C-H: SC1C=C(c2c[c]co2)C1 + hydrogen atom, [H] | 120.1
C-H: SC1C=C(c2cc[c]o2)C1 + hydrogen atom, [H] | 119.8
C-H: SC1[CH]C(c2ccco2)=C1 + hydrogen atom, [H] | 92.3

SC1C=CC1:

C-S: sulfanyl radical, [SH] + [CH]1C=CC1 | 66.6
S-H: [S]C1C=CC1 + hydrogen atom, [H] | 87.4
C-H: S[C]1C=CC1 + hydrogen atom, [H] | 87.3
C-H: SC1[C]=CC1 + hydrogen atom, [H] | 112.8
C-H: SC1C=[C]C1 + hydrogen atom, [H] | 112.1
C-H: SC1[CH]C=C1 + hydrogen atom, [H] | 90.6

[SiH3]C1=CCC1:

C-Si: [SiH3] + [C]1=CCC1 | 99.0
Si-H: [SiH2]C1=CCC1 + hydrogen atom, [H] | 90.1
C-H: [SiH3]C1=[C]CC1 + hydrogen atom, [H] | 110.4
C-H: [SiH3]C1=C[CH]C1 + hydrogen atom, [H] | 89.2
C-H: [SiH3]C1=CC[CH]1 + hydrogen atom, [H] | 92.0

BrC1=CCCC1:

C-Br: bromine atom, [Br] + [C]1=CCCC1 | 84.8
C-H: BrC1=[C]CCC1 + hydrogen atom, [H] | 115.5
C-H: BrC1=C[CH]CC1 + hydrogen atom, [H] | 84.0
C-H: BrC1=CC[CH]C1 + hydrogen atom, [H] | 97.0
C-H: BrC1=CCC[CH]1 + hydrogen atom, [H] | 85.5